Electron affinities of radicals (calculated, isolated molecules, 298.15 K, machine-learned potential, ±2 kJ/mol)

| radical | anion | electron affinity (kJ/mol) |
| --- | --- | --- |
| [CH2]C(=O)NCN(C)C(=O)CC(=O)O | [CH2-]C(=O)NCN(C)C(=O)CC(=O)O | 224.4 |
| CC(=O)NCN(C)C(=O)[CH]C(=O)O | CC(=O)NCN(C)C(=O)[CH-]C(=O)O | 305.0 |
| CC(=O)[N]CN(C)C(=O)CC(=O)O | CC(=O)[N-]CN(C)C(=O)CC(=O)O | 360.5 |
| CC(=O)NCN(C)C(=O)CC([O])=O | CC(=O)NCN(C)C(=O)CC(=O)[O-] | 417.2 |